## Computed interaction energies (gas phase, molecules kept rigid in the shapes that they have in contact, zero with the same shapes far apart, machine-learned potential, ±0.4 kJ/mol)

### CO and c1ccoc1, H···O

distance (Å)	energy (kJ/mol)
1.62	-2.7
1.82	-12.7
2.02	-14.8
2.22	-13.7
2.42	-11.7
2.72	-8.6
3.02	-6.2
3.52	-3.6
4.02	-2.2
5.02	-1.0
6.02	-0.5
8.02	-0.2

### O=COCBr and S, O···S

distance (Å)	energy (kJ/mol)
3.13	-6.2
3.33	-11.9
3.53	-13.1
3.73	-12.4
3.93	-10.9
4.23	-8.3
4.53	-6.1
5.03	-3.6
5.53	-2.1
6.53	-0.7
7.53	-0.3
9.53	-0.1

### O=[N+]([O-])CP and C=C, N···C

distance (Å)	energy (kJ/mol)
2.88	-4.9
3.08	-11.2
3.28	-12.7
3.48	-12.0
3.68	-10.5
3.98	-8.0
4.28	-6.0
4.78	-3.6
5.28	-2.2
6.28	-0.9
7.28	-0.5
9.28	-0.2